**Computed enthalpies of isomers (isolated molecules, 298.15 K)**

C3H3N3O2 (±1.5 kJ/mol)

| isomer | ΔH relative to the lowest isomer listed (kJ/mol) |
| --- | --- |
| N#C[C@@H]1N[C@H]1[N+](=O)[O-] | 438 |
| N#CC/N=C\[N+](=O)[O-] | 415 |
| [N-]=[N+]=NC(=O)CC=O | 204 |
| [N-]=[N+]=N/C=C/C(=O)O | 188 |
| N#CNC(=O)NC=O | 0 |

C17H17N (±1.2 kJ/mol)

| isomer | ΔH relative to the lowest isomer listed (kJ/mol) |
| --- | --- |
| Nc1ccc(-c2cccc(/C=C\C3CC3)c2)cc1 | 6 |
| Nc1ccc(-c2cccc(/C=C/C3CC3)c2)cc1 | 0 |

C8H14F2O2 (±2 kJ/mol)

| isomer | ΔH relative to the lowest isomer listed (kJ/mol) |
| --- | --- |
| COC(CC(F)F)(OC)C1CC1 | 208 |
| C=CCC(CC(F)F)(OC)OC | 190 |
| C=C(C)C(CC(F)F)(OC)OC | 176 |
| CCCC(=O)O[C@@H](C)CC(F)F | 0 |

C10H12N2O (±1 kJ/mol)

| isomer | ΔH relative to the lowest isomer listed (kJ/mol) |
| --- | --- |
| NC(=O)C/C=N\Cc1ccccc1 | 12 |
| NC(=O)C/C=N/Cc1ccccc1 | 0 |